## Reaction enthalpies from bond strengths, computed (isolated molecules, 298.15 K, bond dissociation enthalpies in kJ/mol, from a machine-learned potential, ±2 kJ/mol)

COc1cnc(Cc2ccccc2)nc1 + chloromethane, CCl → methane, C + COc1cnc(Cc2cccc(Cl)c2)nc1: ΔH -24.0 kJ/mol
  broken: H-C in COc1cnc(Cc2ccccc2)nc1 470.4, C-Cl in chloromethane, CCl 349.7
  formed: H-C in methane, C 438.0, C-Cl in COc1cnc(Cc2cccc(Cl)c2)nc1 406.1

COc1cnc(OC(C)=O)nc1 + chloromethane, CCl → methane, C + COc1cnc(OC(C)=O)nc1Cl: ΔH -21.2 kJ/mol
  broken: H-C in COc1cnc(OC(C)=O)nc1 444.5, C-Cl in chloromethane, CCl 349.7
  formed: H-C in methane, C 438.0, C-Cl in COc1cnc(OC(C)=O)nc1Cl 377.4

COc1cnc(OC)nc1 + ammonia, N → COc1cnc(N)nc1 + methanol, CO: ΔH -2.8 kJ/mol
  broken: C-O in COc1cnc(OC)nc1 446.5, N-H in ammonia, N 448.6
  formed: C-N in COc1cnc(N)nc1 459.8, O-H in methanol, CO 438.1

COc1cnc(S)nc1 + chloromethane, CCl → COc1cnc(SC)nc1 + hydrogen chloride, Cl: ΔH -29.3 kJ/mol
  broken: S-H in COc1cnc(S)nc1 370.7, C-Cl in chloromethane, CCl 349.7
  formed: S-C in COc1cnc(SC)nc1 318.6, H-Cl in hydrogen chloride, Cl 431.1

COc1ncc(C(C)(C)C)cn1 + hydrogen fluoride, F → fluoromethane, CF + COc1ncc(C(C)C)cn1: ΔH 63.5 kJ/mol
  broken: C-C in COc1ncc(C(C)(C)C)cn1 320.9, F-H in hydrogen fluoride, F 570.3
  formed: C-F in fluoromethane, CF 461.5, C-H in COc1ncc(C(C)C)cn1 366.2